Calculated enthalpies of isomers (gas phase, 298.15 K)

C4H5BrF4 (±1.7 kJ/mol):

isomer: ΔH relative to the lowest isomer listed (kJ/mol)
- FC[C@@H](Br)CC(F)(F)F: 0.0
- FCC[C@@H](Br)C(F)(F)F: 6.0

C12H20N4O4S (±4 kJ/mol):

- CN(C)[C@@H]1C[C@@H](C(=O)O)C[C@@H](S(=O)(=O)c2cc[nH]c2N)N1: 0.0
- CC(=O)Nc1nnoc1[C@@H](C)NS(=O)(=O)C1CCCCC1: 96.5

C4H7F2NO (±1.5 kJ/mol):

- NC(=O)[C@@H](F)CCF: 0.0
- N[C@@H](C=O)CC(F)F: 63.1
- COC(=N)CC(F)F: 66.5
- FC(F)[C@@H]1NCCO1: 100.3
- N=C(CF)OCCF: 107.4
- FC(F)[C@@H]1CNOC1: 216.4
- FC(F)[C@@H]1CCON1: 216.8
- CO[N@@]1C[C@@H]1C(F)F: 324.1

C10H13FN2O (±1 kJ/mol):

- CO/C(Cc1ccc(N)cc1)=N/CF: 0.0
- CO/C(Cc1ccc(N)cc1)=N\CF: 13.5